## Computed proton affinities of C=C(C=CCF)C(N)=O (isolated molecules, 298.15 K, ±2 kJ/mol)

ion formed	atom	proton affinity (kJ/mol)
C=C(C=CCF)C(N)=[OH+]	O	872.5